# Bonds broken and formed, calculated (isolated molecules, 298.15 K, bond dissociation enthalpies in kJ/mol, from a machine-learned potential, ±2 kJ/mol)

C#CC(O)C(=O)OCC(=O)OC + F (hydrogen fluoride) -> CF (fluoromethane) + C#CC(O)C(=O)OCC(=O)O
Broken: C-O in C#CC(O)C(=O)OCC(=O)OC 379.2, F-H in F (hydrogen fluoride) 570.3
Formed: C-F in CF (fluoromethane) 461.5, O-H in C#CC(O)C(=O)OCC(=O)O 469.0
ΔH = 949.5 - 930.5 = 19.0 kJ/mol